# Computed reaction enthalpies from bond strengths (isolated molecules, 298.15 K, bond dissociation enthalpies in kJ/mol, from a machine-learned potential, ±2 kJ/mol)

CCC1CCCCC1=O + BrBr → O=C1CCCCC1Br + CCBr; broken C-C in CCC1CCCCC1=O 336, Br-Br in BrBr 192; formed C-Br in O=C1CCCCC1Br 258, C-Br in CCBr 296; ΔH 528 - 554 = -26 kJ/mol